## Calculated enthalpies of homolysis of C#CCOC(=O)c1cccc(CO)c1 (isolated molecules, 298.15 K, ±2 kJ/mol)

| bond | radicals formed | enthalpy of homolysis (kJ/mol) |
| --- | --- | --- |
| C-O | C#C[CH2] + [O]C(=O)c1cccc(CO)c1 | 313 |
| C-O | C#CCOC(=O)c1cccc([CH2])c1 + [OH] | 341 |
| C-H | C#CCOC(=O)c1cccc([CH]O)c1 + [H] | 349 |
| C-H | C#C[CH]OC(=O)c1cccc(CO)c1 + [H] | 365 |
| C-C | C#CCOC(=O)c1c[c]ccc1 + [CH2]O | 416 |
| C-O | C#CC[O] + O=[C]c1cccc(CO)c1 | 421 |
| O-H | C#CCOC(=O)c1cccc(C[O])c1 + [H] | 440 |
| C-C | C#CCO[C]=O + OCc1c[c]ccc1 | 453 |
| C-H | C#CCOC(=O)c1c[c]cc(CO)c1 + [H] | 472 |
| C-H | C#CCOC(=O)c1cc[c]c(CO)c1 + [H] | 475 |
| C-H | C#CCOC(=O)c1[c]c(CO)ccc1 + [H] | 477 |
| C-H | C#CCOC(=O)c1[c]ccc(CO)c1 + [H] | 478 |
| C-C | [C]#C + [CH2]OC(=O)c1cccc(CO)c1 | 506 |
| C-H | [C]#CCOC(=O)c1cccc(CO)c1 + [H] | 560 |